Conformers, computed (gas phase, atoms numbered as in the SMILES, hydrogens last, machine-learned potential, ±0.1 kcal/mol):

COc1ccc([C@H](C=O)COC(F)(F)F)cc1:

conformer	shape	relative energy (kcal/mol)
1	C1-O2-C3-C4 180°; C5-C6-C7-C8 -129°; C6-C7-C8-O9 -119°; C6-C7-C10-O11 -65°; C7-C10-O11-C12 172°	0.00
2	C1-O2-C3-C4 1°; C5-C6-C7-C8 54°; C6-C7-C8-O9 -102°; C6-C7-C10-O11 -169°; C7-C10-O11-C12 -172°	0.02
3	C1-O2-C3-C4 0°; C5-C6-C7-C8 -128°; C6-C7-C8-O9 -119°; C6-C7-C10-O11 -58°; C7-C10-O11-C12 -97°	0.62
4	C1-O2-C3-C4 -179°; C5-C6-C7-C8 -129°; C6-C7-C8-O9 -119°; C6-C7-C10-O11 -58°; C7-C10-O11-C12 -96°	0.68
5	C1-O2-C3-C4 0°; C5-C6-C7-C8 52°; C6-C7-C8-O9 -119°; C6-C7-C10-O11 -59°; C7-C10-O11-C12 -100°	0.68

COc1ccc([C@H](C=O)CP(C)C)cc1:

conformer	shape	relative energy (kcal/mol)
1	C1-O2-C3-C4 0°; C5-C6-C7-C8 -125°; C6-C7-C8-O9 -123°; C6-C7-C10-P11 -64°; C7-C10-P11-C12 88°	0.00
2	C1-O2-C3-C4 0°; C5-C6-C7-C8 57°; C6-C7-C8-O9 -124°; C6-C7-C10-P11 -65°; C7-C10-P11-C12 88°	0.08
3	C1-O2-C3-C4 -180°; C5-C6-C7-C8 57°; C6-C7-C8-O9 -120°; C6-C7-C10-P11 -68°; C7-C10-P11-C12 -77°	1.43
4	C1-O2-C3-C4 180°; C5-C6-C7-C8 59°; C6-C7-C8-O9 -109°; C6-C7-C10-P11 -156°; C7-C10-P11-C12 176°	1.75
5	C1-O2-C3-C4 -179°; C5-C6-C7-C8 -123°; C6-C7-C8-O9 -110°; C6-C7-C10-P11 -153°; C7-C10-P11-C12 179°	1.77

COc1ccc([C@H](C=O)CS)cc1:

conformer	shape	relative energy (kcal/mol)
1	C1-O2-C3-C4 180°; C5-C6-C7-C8 -127°; C6-C7-C8-O9 -111°; C6-C7-C10-S11 -171°; C7-C10-S11-H23 -71°	0.00
2	C1-O2-C3-C4 -179°; C5-C6-C7-C8 57°; C6-C7-C8-O9 -112°; C6-C7-C10-S11 -170°; C7-C10-S11-H23 -70°	0.04
3	C1-O2-C3-C4 1°; C5-C6-C7-C8 -123°; C6-C7-C8-O9 -121°; C6-C7-C10-S11 -66°; C7-C10-S11-H23 60°	0.13
4	C1-O2-C3-C4 -180°; C5-C6-C7-C8 -124°; C6-C7-C8-O9 -120°; C6-C7-C10-S11 -66°; C7-C10-S11-H23 59°	0.16

COc1ccc([C@H](C=O)Cc2ccncc2)cc1:

conformer	shape	relative energy (kcal/mol)
1	C1-O2-C3-C4 180°; C5-C6-C7-C8 53°; C6-C7-C8-O9 -119°; C6-C7-C10-C11 -62°; C7-C10-C11-C12 -86°	0.00
2	C1-O2-C3-C4 -1°; C5-C6-C7-C8 -131°; C6-C7-C8-O9 -121°; C6-C7-C10-C11 -61°; C7-C10-C11-C12 92°	0.01
3	C1-O2-C3-C4 179°; C5-C6-C7-C8 -131°; C6-C7-C8-O9 -119°; C6-C7-C10-C11 -64°; C7-C10-C11-C12 -90°	0.17
4	C1-O2-C3-C4 -179°; C5-C6-C7-C8 -123°; C6-C7-C8-O9 -107°; C6-C7-C10-C11 -165°; C7-C10-C11-C12 -92°	0.95